# Calculated bonds broken and formed (gas phase, 298.15 K, bond dissociation enthalpies in kcal/mol, machine-learned potential, ±0.5 kcal/mol)

C=C(C)C(Cl)CCCN + bromine, BrBr → C=C(C)C(Cl)CBr + NCCBr: ΔH -6.9 kcal/mol
  broken: C-C in C=C(C)C(Cl)CCCN 89.9, Br-Br in bromine, BrBr 46.0
  formed: C-Br in C=C(C)C(Cl)CBr 70.5, C-Br in NCCBr 72.3

O=C=Cc1ccccc1 + methane, C → CC(=C=O)c1ccccc1 + hydrogen, [H][H]: ΔH 12.1 kcal/mol
  broken: C-H in O=C=Cc1ccccc1 96.2, C-H in methane, C 104.7
  formed: C-C in CC(=C=O)c1ccccc1 84.7, H-H in hydrogen, [H][H] 104.1

C=CC(O)(CC(F)(F)F)OC + chloromethane, CCl → CC(F)(F)F + C=CC(O)(CCl)OC: ΔH -5.2 kcal/mol
  broken: C-C in C=CC(O)(CC(F)(F)F)OC 99.9, C-Cl in chloromethane, CCl 83.6
  formed: C-C in CC(F)(F)F 102.9, C-Cl in C=CC(O)(CCl)OC 85.8

CC(C)c1ccnc(Cl)n1 + chlorine, ClCl → hydrogen chloride, Cl + CC(CCl)c1ccnc(Cl)n1: ΔH -28.7 kcal/mol
  broken: H-C in CC(C)c1ccnc(Cl)n1 102.3, Cl-Cl in chlorine, ClCl 57.8
  formed: H-Cl in hydrogen chloride, Cl 103.0, C-Cl in CC(CCl)c1ccnc(Cl)n1 85.8